Calculated proton affinities (gas phase, 298.15 K, ±0.6 kcal/mol)

**C=C(C)COP(=O)(O)OC**

ion formed,atom,proton affinity (kcal/mol)
C=C(C)COP(O)(=[OH+])OC,O,212.8
C=C(C)COP(=O)(O)[OH+]C,O,187.6
C=C(C)C[OH+]P(=O)(O)OC,O,185.1
C=C(C)COP(=O)([OH2+])OC,O,176.4

**CC(=O)NCC(=O)Nc1cccc(F)c1**

ion formed,atom,proton affinity (kcal/mol)
CC(=[OH+])NCC(=O)Nc1cccc(F)c1,O,217.6
CC(=O)NCC(=[OH+])Nc1cccc(F)c1,O,217.5

**CC(O)C(=O)OCBr**

ion formed,atom,proton affinity (kcal/mol)
CC(O)C(=[OH+])OCBr,O,195.8
CC([OH2+])C(=O)OCBr,O,188.8
CC(O)C(=O)[OH+]CBr,O,176.2

**CP(C)C1C(=O)NC(=O)C1[Si](C)(C)C**

ion formed,atom,proton affinity (kcal/mol)
C[PH+](C)C1C(=O)NC(=O)C1[Si](C)(C)C,P,223.9
CP(C)C1C(=O)NC(=[OH+])C1[Si](C)(C)C,O,208.0
CP(C)C1C(=[OH+])NC(=O)C1[Si](C)(C)C,O,206.0

**CN(C)c1cccc(S(=O)(=O)NCO)c1**

ion formed,atom,proton affinity (kcal/mol)
C[NH+](C)c1cccc(S(=O)(=O)NCO)c1,N,219.5
CN(C)c1cccc(S(=O)(=[OH+])NCO)c1,O,203.8

**O=C(O)C1CCCCC1C(F)(F)F**

ion formed,atom,proton affinity (kcal/mol)
OC(=[OH+])C1CCCCC1C(F)(F)F,O,193.4